## Molecules in contact, computed (isolated molecules, best geometry found, against the relaxed molecules far apart, ±0.004 eV)

pair: interaction energy (eV); closest contact
C#N with Oc1ccccc1: -0.246; N···H 2.04 Å
[C-]#[N+]CC=O with c1cnc[nH]1: -0.374; C···N 2.67 Å